## Computed isomers (isolated molecules, 298.15 K)

### C7H13FO3S (±0.2 kcal/mol)

isomer	enthalpy above the lowest of these (kcal/mol)
C[C@@H](C[S@](C)=O)OC(=O)CCF	0.0
C[C@@H](C[S@@](C)=O)OC(=O)CCF	0.4

### C11H13FO2 (±0.6 kcal/mol)

isomer	enthalpy above the lowest of these (kcal/mol)
CC(=O)OCCCc1ccc(F)cc1	0.0
O=C(CCCO)Cc1ccc(F)cc1	12.4
COc1ccc(C[C@@H](F)[C@H]2CO2)cc1	47.0

### C6H14BClN2O3S (±0.2 kcal/mol)

isomer	enthalpy above the lowest of these (kcal/mol)
CN[C@@H]1[C@@H](B(O)O)[C@H](Cl)CS[C@@H]1NO	0.0
CN[C@@H]1[C@@H](B(O)O)[C@H](Cl)CS[C@H]1NO	2.8
CN[C@@H]1[C@@H](B(O)O)[C@@H](Cl)CS[C@@H]1NO	3.1
CN[C@@H]1[C@@H](B(O)O)[C@@H](Cl)CS[C@H]1NO	5.9

### C9H13NO2 (±0.2 kcal/mol)

isomer	enthalpy above the lowest of these (kcal/mol)
CC(=O)/C=C/[C@@H]1C[C@@H]1NC(C)=O	0.0
CC(=O)/C=C/[C@@H]1C[C@H]1NC(C)=O	0.2
CC(=O)/C=C\[C@@H]1C[C@H]1NC(C)=O	1.3
CC(=O)/C=C\[C@@H]1C[C@@H]1NC(C)=O	2.0